Computed heats of reaction (isolated molecules, 298.15 K, ±2 kJ/mol)

reaction	type	heat of reaction (kJ/mol)
O=P(O)(O)C[SiH3] + ClCl -> O=P(O)(O)C([SiH3])Cl + Cl	chlorination of a saturated carbon	-89.5